# Calculated electron affinities of radicals (isolated molecules, 298.15 K, ±0.5 kcal/mol)

radical,anion,electron affinity (kcal/mol)
[NH]c1ccc(N)[nH]1,[NH-]c1ccc(N)[nH]1,16.1
NC1=CC=C(N)[N]1,Nc1ccc(N)[n-]1,24.7
C1CC2COCNC2[N]1,C1CC2COCNC2[N-]1,25.0
C1CC2COC[N]C2N1,C1CC2COC[N-]C2N1,33.2
[NH]C1CC(=O)N(CO)C1,[NH-]C1CC(=O)N(CO)C1,34.2
NC1[CH]C(=O)N(CO)C1,NC1[CH-]C(=O)N(CO)C1,45.9
NC1CC(=O)N(C[O])C1,NC1CC(=O)N(C[O-])C1,60.9
[CH2]S(=O)(=O)CC=CC=O,[CH2-]S(=O)(=O)CC=CC=O,62.4
[CH2]C(=O)C=CC#N,[CH2-]C(=O)C=CC#N,64.2
CS(=O)(=O)[CH]C=CC=O,CS(=O)(=O)[CH-]C=CC=O,70.3